Tautomers, computed (isolated molecules, 298.15 K, ±0.5 kcal/mol):

tautomer A: tautomer B; ΔH (A to B) (kcal/mol); ΔG (A to B) (kcal/mol)
CN(C)C1=CSC(=Cc2ccccc2)N1: CN(C)c1csc(Cc2ccccc2)n1; -18.6; -18.5
CN(C)c1csc(=N)[nH]1: CN(C)c1csc(N)n1; -10.7; -10.7
CN(C)C1=NC(=O)CS1: CN(C)c1nc(O)cs1; 9.2; 10.0
CN(C)C1=NC(=S)CS1: CN(C)c1nc(S)cs1; 0.6; 0.5
C=C(O)c1nc(C(=O)OC)cs1: COC(=O)c1csc(C(C)=O)n1; -9.4; -10.2
COC(=O)c1csc(C(=N)O)n1: COC(=O)c1csc(C(N)=O)n1; -12.4; -13.0
C=C1NC(C(=O)OC)=CS1: COC(=O)c1csc(C)n1; -19.5; -19.6
COC(=O)c1csc(=N)[nH]1: COC(=O)c1csc(N)n1; -6.4; -6.3
C=C(O)Oc1nc(C(=O)OC)cs1: COC(=O)c1csc(OC(C)=O)n1; -21.0; -21.9
C=C(O)c1csc(C(=O)OC)n1: COC(=O)c1nc(C(C)=O)cs1; -10.4; -11.2
COC(=O)c1nc(C(=N)O)cs1: COC(=O)c1nc(C(N)=O)cs1; -12.9; -13.3
C=C(O)Oc1csc(C(=O)OC)n1: COC(=O)c1nc(OC(C)=O)cs1; -24.4; -25.1